Computed conformers (isolated molecules, atoms numbered as in the SMILES, hydrogens last, ±0.4 kJ/mol)

CCOC1(S)CCC1

conformer,shape,energy above the lowest (kJ/mol)
1,C1-C2-O3-C4 -179°; C2-O3-C4-S5 68°; O3-C4-S5-H14 65°,0.0
2,C1-C2-O3-C4 173°; C2-O3-C4-S5 68°; O3-C4-S5-H14 -84°,3.0
3,C1-C2-O3-C4 -167°; C2-O3-C4-S5 -59°; O3-C4-S5-H14 -58°,7.9
4,C1-C2-O3-C4 -165°; C2-O3-C4-S5 -62°; O3-C4-S5-H14 176°,14.1

CCO[C@@]1(S)CCN[C@@H](N(C)C)S1

conformer,shape,energy above the lowest (kJ/mol)
1,C1-C2-O3-C4 -170°; C2-O3-C4-S5 64°; O3-C4-S5-H19 69°; N8-C9-N10-C11 -167°; O3 on C4 equatorial; S5 on C4 axial; N10 on C9 equatorial,0.0
2,C1-C2-O3-C4 161°; C2-O3-C4-S5 59°; O3-C4-S5-H19 -167°; N8-C9-N10-C11 50°,8.0
3,C1-C2-O3-C4 169°; C2-O3-C4-S5 61°; O3-C4-S5-H19 -170°; N8-C9-N10-C11 50°,8.2
4,C1-C2-O3-C4 169°; C2-O3-C4-S5 -68°; O3-C4-S5-H19 -63°; N8-C9-N10-C11 -166°; O3 on C4 equatorial; S5 on C4 axial; N10 on C9 equatorial,9.0
5,C1-C2-O3-C4 -166°; C2-O3-C4-S5 -171°; O3-C4-S5-H19 -60°; N8-C9-N10-C11 65°; O3 on C4 equatorial; S5 on C4 axial; N10 on C9 equatorial,12.7

CCO[C@@]1(S)CCN[C@H](N(C)C)S1

conformer,shape,energy above the lowest (kJ/mol)
1,C1-C2-O3-C4 173°; C2-O3-C4-S5 59°; O3-C4-S5-H19 -83°; N8-C9-N10-C11 167°; O3 on C4 axial; S5 on C4 equatorial; N10 on C9 equatorial,0.0
2,C1-C2-O3-C4 175°; C2-O3-C4-S5 60°; O3-C4-S5-H19 -83°; N8-C9-N10-C11 62°; O3 on C4 axial; S5 on C4 equatorial; N10 on C9 equatorial,1.1
3,C1-C2-O3-C4 -174°; C2-O3-C4-S5 64°; O3-C4-S5-H19 56°; N8-C9-N10-C11 -53°; O3 on C4 axial; S5 on C4 equatorial; N10 on C9 equatorial,1.1
4,C1-C2-O3-C4 172°; C2-O3-C4-S5 61°; O3-C4-S5-H19 -165°; N8-C9-N10-C11 174°; O3 on C4 equatorial; S5 on C4 axial; N10 on C9 axial,8.5
5,C1-C2-O3-C4 168°; C2-O3-C4-S5 -66°; O3-C4-S5-H19 -62°; N8-C9-N10-C11 -52°; O3 on C4 axial; S5 on C4 equatorial; N10 on C9 equatorial,9.5

CCO[C@@]1(S)CN[C@@](Cl)(C(F)F)[C@@](NN)([N+](=O)[O-])C1

conformer,shape,energy above the lowest (kJ/mol)
1,C1-C2-O3-C4 170°; C2-O3-C4-S5 50°; O3-C4-S5-H25 57°; N7-C8-C10-F11 -61°; C8-C13-N14-N15 -108°; O3 on C4 axial; S5 on C4 equatorial; Cl9 on C8 axial; C10 on C8 equatorial; N14 on C13 equatorial; N16 on C13 axial,0.0
2,C1-C2-O3-C4 74°; C2-O3-C4-S5 -90°; O3-C4-S5-H25 -44°; N7-C8-C10-F11 -40°; C8-C13-N14-N15 78°; O3 on C4 axial; S5 on C4 equatorial; Cl9 on C8 axial; C10 on C8 equatorial; N14 on C13 equatorial; N16 on C13 axial,1.8
3,C1-C2-O3-C4 -175°; C2-O3-C4-S5 68°; O3-C4-S5-H25 -178°; N7-C8-C10-F11 -161°; C8-C13-N14-N15 176°; O3 on C4 equatorial; S5 on C4 axial; Cl9 on C8 equatorial; C10 on C8 axial; N14 on C13 axial; N16 on C13 equatorial,6.2
4,C1-C2-O3-C4 -173°; C2-O3-C4-S5 67°; O3-C4-S5-H25 176°; N7-C8-C10-F11 -43°; C8-C13-N14-N15 180°; O3 on C4 equatorial; S5 on C4 axial; Cl9 on C8 equatorial; C10 on C8 axial; N14 on C13 axial; N16 on C13 equatorial,12.2
5,C1-C2-O3-C4 171°; C2-O3-C4-S5 53°; O3-C4-S5-H25 176°; N7-C8-C10-F11 -72°; C8-C13-N14-N15 -105°; O3 on C4 axial; S5 on C4 equatorial; Cl9 on C8 axial; C10 on C8 equatorial; N14 on C13 equatorial; N16 on C13 axial,12.6

CCO[C@@]1(S)CN[C@@](Cl)(C(F)F)[C@](NN)([N+](=O)[O-])C1

conformer,shape,energy above the lowest (kJ/mol)
1,C1-C2-O3-C4 167°; C2-O3-C4-S5 -68°; O3-C4-S5-H25 89°; N7-C8-C10-F11 -43°; C8-C13-N14-N15 176°; O3 on C4 axial; S5 on C4 equatorial; Cl9 on C8 axial; C10 on C8 equatorial; N14 on C13 axial; N16 on C13 equatorial; hydrogen bond N14-H···O3 2.22 Å,0.0
2,C1-C2-O3-C4 167°; C2-O3-C4-S5 -73°; O3-C4-S5-H25 174°; N7-C8-C10-F11 -43°; C8-C13-N14-N15 176°; O3 on C4 axial; S5 on C4 equatorial; Cl9 on C8 axial; C10 on C8 equatorial; N14 on C13 axial; N16 on C13 equatorial; hydrogen bond N14-H···O3 2.26 Å,0.3
3,C1-C2-O3-C4 73°; C2-O3-C4-S5 -87°; O3-C4-S5-H25 -51°; N7-C8-C10-F11 59°; C8-C13-N14-N15 162°; O3 on C4 axial; S5 on C4 equatorial; Cl9 on C8 axial; C10 on C8 equatorial; N14 on C13 axial; N16 on C13 equatorial; hydrogen bond N15-H···O3 2.26 Å,13.6
4,C1-C2-O3-C4 167°; C2-O3-C4-S5 -69°; O3-C4-S5-H25 83°; N7-C8-C10-F11 65°; C8-C13-N14-N15 62°; O3 on C4 axial; S5 on C4 equatorial; Cl9 on C8 axial; C10 on C8 equatorial; N14 on C13 axial; N16 on C13 equatorial; hydrogen bond N15-H···O3 2.17 Å,18.4
5,C1-C2-O3-C4 -174°; C2-O3-C4-S5 -65°; O3-C4-S5-H25 74°; N7-C8-C10-F11 68°; C8-C13-N14-N15 177°; hydrogen bond N15-H···O3 2.23 Å,21.5

CCO[C@@]1(S)CN[C@](Cl)(C(F)F)[C@@](NN)([N+](=O)[O-])C1

conformer,shape,energy above the lowest (kJ/mol)
1,C1-C2-O3-C4 -177°; C2-O3-C4-S5 64°; O3-C4-S5-H25 56°; N7-C8-C10-F11 165°; C8-C13-N14-N15 71°; O3 on C4 axial; S5 on C4 equatorial; Cl9 on C8 equatorial; C10 on C8 axial; N14 on C13 equatorial; N16 on C13 axial,0.0
2,C1-C2-O3-C4 -174°; C2-O3-C4-S5 67°; O3-C4-S5-H25 57°; N7-C8-C10-F11 66°; C8-C13-N14-N15 -176°,3.7
3,C1-C2-O3-C4 -70°; C2-O3-C4-S5 94°; O3-C4-S5-H25 -66°; N7-C8-C10-F11 161°; C8-C13-N14-N15 -178°; O3 on C4 equatorial; S5 on C4 axial; Cl9 on C8 axial; C10 on C8 equatorial; N14 on C13 axial; N16 on C13 equatorial,4.9
4,C1-C2-O3-C4 178°; C2-O3-C4-S5 65°; O3-C4-S5-H25 -86°; N7-C8-C10-F11 -176°; C8-C13-N14-N15 179°,6.0
5,C1-C2-O3-C4 -171°; C2-O3-C4-S5 -165°; O3-C4-S5-H25 -46°; N7-C8-C10-F11 -67°; C8-C13-N14-N15 174°,9.3